## Computed isomers of C5H6FNO (gas phase, 298.15 K, from a machine-learned potential, ±0.016 eV)

isomer                  enthalpy above the lowest of these (eV)
N#CC[C@@H](F)CC=O       0.000
N#C[C@@H](F)C[C@H]1CO1  1.241
C=C[C@@H](CF)OC#N       1.362
CC(=O)/C=C/C=N/F        2.047
F/N=C\C=C\[C@@H]1CO1    3.314